# Computed bonds broken and formed (isolated molecules, 298.15 K, bond dissociation enthalpies in kcal/mol, from a machine-learned potential, ±0.7 kcal/mol)

COC(=O)c1cccc(NC(=O)CS(C)(=O)=O)c1 + water (O) → methyl hydroperoxide (COO) + CS(=O)(=O)CC(=O)Nc1cccc(C=O)c1
Broken: O-C in COC(=O)c1cccc(NC(=O)CS(C)(=O)=O)c1 100.9, O-H in water (O) 118.6
Formed: O-O in methyl hydroperoxide (COO) 44.1, C-H in CS(=O)(=O)CC(=O)Nc1cccc(C=O)c1 91.3
ΔH = 219.5 - 135.4 = 84.1 kcal/mol